Distorted molecules, computed positions (Å) and forces (meV/Å, ±9). Atoms in the order of the SMILES, hydrogens last

**CC(=O)CCN(C)/C=C\Cl**

Energy above the relaxed shape: 7109 meV

atom  x (Å)   y (Å)   z (Å)   Fx (meV/Å)  Fy (meV/Å)  Fz (meV/Å)
C1    -2.015  2.434   -0.535  926         -7404       -4218
C2    -0.689  1.637   -0.789  70          -1978       -7097
O3    -0.251  1.274   -2.069  -2705       2451        6688
C4    0.018   1.157   0.312   3882        1799        5059
C5    1.208   0.182   0.171   -441        129         -1091
N6    0.619   -1.154  -0.056  2471        5957        -8559
C7    0.735   -1.767  -1.366  14069       12760       1606
C8    0.351   -1.986  0.760   -3471       -4266       14850
C9    0.124   -1.942  2.248   2426        2755        -6277
Cl10  0.534   -0.635  3.286   87          499         327
H11   -1.958  2.760   -1.540  -2102       722         -1172
H12   -2.779  1.651   -0.147  1012        1647        -1158
H13   -1.861  3.159   0.060   946         5052        4605
H14   0.658   2.256   0.681   -1919       -2653       -696
H15   -0.590  0.880   1.259   740         586         -1669
H16   1.703   0.159   1.214   -89         124         -2170
H17   1.791   0.477   -0.855  -915        -749        2982
H18   0.723   -1.080  -2.228  -567        651         852
H19   1.980   -1.985  -1.496  -3189       -432        365
H20   0.227   -2.405  -1.642  -9058       -11835      -3303
H21   -0.014  -2.891  0.503   -860        -2824       -1400
H22   -0.288  -2.713  2.727   -1312       -2989       1477

**C[C@H](CS)OC(=O)CN**

Energy above the relaxed shape: 6668 meV

atom  x (Å)   y (Å)   z (Å)   Fx (meV/Å)  Fy (meV/Å)  Fz (meV/Å)
C1    -1.494  -0.511  1.868   13538       1876        3801
C2    -0.971  -0.221  0.482   -1498       -275        1251
C3    -1.165  -1.477  -0.312  -15672      21693       -8712
S4    -3.012  -1.932  -0.547  2432        2871        -5160
O5    0.382   0.060   0.501   3407        1193        -1202
C6    0.941   0.868   -0.657  -4910       -1107       2955
O7    0.123   1.337   -1.382  566         161         -1013
C8    2.365   1.149   -0.559  -1150       -6614       6109
N9    2.856   1.858   -1.503  2331        5458        -7842
H10   -1.004  0.340   2.727   -2131       -1988       -2613
H11   -0.742  -1.426  2.304   -2324       1881        -1193
H12   -2.390  -0.743  1.958   -8074       -1709       856
H13   -1.525  0.656   0.164   -177        -196        -926
H14   -0.877  -1.101  -1.374  -680        -1011       1299
H15   -0.721  -2.116  -0.176  14298       -20635      5457
H16   -3.217  -2.458  0.499   -787        -2567       5234
H17   2.508   1.507   0.489   129         -16         -675
H18   2.820   0.092   -0.551  -282        1305        271
H19   2.342   2.777   -1.603  987         -1447       -97
H20   2.834   1.387   -2.472  -2          1126        2198

**CC(=O)[C@H]1CC[C@H](c2ccc(F)cc2)C1=O**

Energy above the relaxed shape: 447 meV

atom  x (Å)   y (Å)   z (Å)   Fx (meV/Å)  Fy (meV/Å)  Fz (meV/Å)
C1    0.893   -0.894  3.979   558         -1323       652
C2    1.107   0.298   3.126   932         190         377
O3    2.088   1.015   3.211   -357        -275        -25
C4    0.045   0.553   2.109   -1032       370         -617
C5    0.061   1.951   1.505   288         1318        372
C6    -0.300  1.744   0.016   -2344       1540        244
C7    0.366   0.462   -0.366  615         -332        -318
C8    -0.115  -0.175  -1.640  305         -324        -87
C9    -1.398  -0.722  -1.749  1125        950         2136
C10   -1.799  -1.308  -2.907  -1369       -948        -514
C11   -0.940  -1.373  -3.963  1117        636         -1431
F12   -1.374  -1.910  -5.146  370         259         914
C13   0.358   -0.804  -3.914  -2063       -1675       -1058
C14   0.751   -0.268  -2.737  774         1126        1216
C15   0.221   -0.377  0.893   -228        -2065       227
O16   0.184   -1.604  0.948   119         1804        -119
H17   1.768   -1.133  4.637   -779        410         -674
H18   0.008   -0.741  4.590   -85         103         171
H19   0.652   -1.780  3.355   197         516         162
H20   -0.964  0.330   2.522   628         -88         -123
H21   -0.621  2.669   2.078   933         -954        -976
H22   1.111   2.349   1.565   -995        -322        72
H23   -1.449  1.637   -0.085  1682        62          101
H24   -0.028  2.619   -0.612  -62         -663        359
H25   1.452   0.676   -0.448  -308        -206        9
H26   -1.984  -0.702  -0.819  -172        -138        -780
H27   -2.778  -1.759  -2.985  14          23          -100
H28   0.970   -0.902  -4.783  381         130         -256
H29   1.755   0.152   -2.661  -249        -123        69

**O=CN(C[SiH3])CC1CCC1**

Energy above the relaxed shape: 4812 meV

atom  x (Å)   y (Å)   z (Å)   Fx (meV/Å)  Fy (meV/Å)  Fz (meV/Å)
O1    0.607   -3.377  0.920   -138        -621        -601
C2    0.895   -2.529  0.120   759         4410        1882
N3    1.029   -1.122  0.575   -980        -2511       1280
C4    0.748   -0.770  2.040   -1464       -6763       -1997
Si5   -1.073  -0.872  2.436   -234        1456        973
C6    1.350   -0.027  -0.251  -3611       -1736       -5003
C7    0.129   0.926   -0.659  4568        -3008       11427
C8    0.251   1.918   -1.561  8483        7433        -5777
C9    -1.049  1.720   -1.986  -7382       6058        -4089
C10   -0.987  0.484   -1.374  -8485       -2289       8418
H11   1.193   -2.556  -0.941  -275        -546        135
H12   1.200   0.067   2.271   2203        4285        1033
H13   1.193   -1.615  2.652   -191        930         -642
H14   -1.805  -1.852  1.723   -347        -900        -685
H15   -1.322  -1.046  3.890   262         -177        -92
H16   -1.691  0.443   2.166   -61         82          -203
H17   2.139   0.466   0.112   2882        2250        1361
H18   1.638   -0.452  -1.272  102         298         1076
H19   -0.077  1.419   0.447   -336        -1042       -2519
H20   0.968   1.678   -2.479  -827        177         1815
H21   0.543   2.947   -1.249  56          -673        -192
H22   -1.353  1.751   -3.046  453         49          229
H23   -1.709  2.560   -1.524  565         -1820       -321
H24   -1.946  0.081   -0.607  2363        938         -2428
H25   -0.764  -0.232  -1.932  1635        -6281       -5081

**CCc1nccc(Br)n1**

Energy above the relaxed shape: 471 meV

atom  x (Å)   y (Å)   z (Å)   Fx (meV/Å)  Fy (meV/Å)  Fz (meV/Å)
C1    -1.265  -2.072  0.350   -76         -84         8
C2    0.214   -1.709  0.219   -82         -1353       1113
C3    0.371   -0.284  0.093   84          2123        -6258
N4    0.372   0.172   -1.301  8           -426        2035
C5    0.467   1.490   -1.496  -102        -1387       68
C6    0.561   2.400   -0.456  36          104         973
C7    0.547   1.843   0.816   33          799         -729
Br8   0.671   2.979   2.320   -3          -22         27
N9    0.452   0.552   1.047   101         383         2713
H10   -1.383  -3.138  0.536   1           -2          -8
H11   -1.719  -1.528  1.177   -4          -7          4
H12   -1.801  -1.822  -0.565  18          16          4
H13   0.661   -2.252  -0.611  34          277         -28
H14   0.742   -1.961  1.137   -50         -421        81
H15   0.470   1.827   -2.524  -3          -32         -32
H16   0.642   3.461   -0.618  3           31          31

**COC[C@H](C)C#N**

Energy above the relaxed shape: 268 meV

atom  x (Å)   y (Å)   z (Å)   Fx (meV/Å)  Fy (meV/Å)  Fz (meV/Å)
C1    2.522   -0.014  -0.277  -2130       -766        -909
O2    1.246   -0.280  0.354   518         869         -449
C3    0.229   0.565   -0.197  1594        -356        -960
C4    -1.023  0.248   0.507   -1957       -859        1117
C5    -1.497  -1.214  0.277   2023        367         1949
C6    -2.096  1.159   0.104   1746        -1170       399
N7    -2.882  1.875   -0.300  -1663       1405        -684
H8    2.793   1.006   -0.230  254         1188        360
H9    3.242   -0.634  0.168   828         -699        729
H10   2.444   -0.278  -1.338  66          -15         41
H11   0.132   0.363   -1.283  -26         39          356
H12   0.491   1.621   -0.100  91          37          171
H13   -0.893  0.401   1.593   136         -118        -397
H14   -1.656  -1.443  -0.719  -285        -163        -2054
H15   -0.684  -1.862  0.648   -357        190         -210
H16   -2.369  -1.460  0.828   -839        52          540